Computed conformers (gas phase, atoms numbered as in the SMILES, hydrogens last, machine-learned potential, ±0.4 kJ/mol)

N#Cc1ccc(-c2cc(CF)[nH]n2)cc1:

| conformer | shape | energy above the lowest (kJ/mol) |
| --- | --- | --- |
| 1 | C5-C6-C7-C8 0°; C8-C9-C10-F11 179° | 0.0 |
| 2 | C5-C6-C7-C8 179°; C8-C9-C10-F11 1° | 7.6 |

C#CC[C@@H](CC=O)CCCO:

| conformer | shape | energy above the lowest (kJ/mol) |
| --- | --- | --- |
| 1 | C2-C3-C4-C5 62°; C3-C4-C5-C6 -166°; C4-C5-C6-O7 2°; C3-C4-C8-C9 80°; C4-C8-C9-C10 64°; hydrogen bond O11-H···O7 2.04 Å | 0.0 |
| 2 | C2-C3-C4-C5 -66°; C3-C4-C5-C6 -69°; C4-C5-C6-O7 -3°; C3-C4-C8-C9 57°; C4-C8-C9-C10 174° | 9.0 |
| 3 | C2-C3-C4-C5 57°; C3-C4-C5-C6 65°; C4-C5-C6-O7 -3°; C3-C4-C8-C9 174°; C4-C8-C9-C10 -175° | 14.1 |
| 4 | C2-C3-C4-C5 -178°; C3-C4-C5-C6 -71°; C4-C5-C6-O7 -2°; C3-C4-C8-C9 -59°; C4-C8-C9-C10 -178° | 14.5 |
| 5 | C2-C3-C4-C5 180°; C3-C4-C5-C6 -167°; C4-C5-C6-O7 7°; C3-C4-C8-C9 -60°; C4-C8-C9-C10 180° | 16.0 |

C[C@@H]1CC[C@@](C(C)(C)C)(C(F)(F)F)[C@@H]1N:

| conformer | shape | energy above the lowest (kJ/mol) |
| --- | --- | --- |
| 1 | C4-C5-C6-C7 49°; C4-C5-C10-F11 45°; C5-C14-N15-H34 -169° | 0.0 |
| 2 | C4-C5-C6-C7 169°; C4-C5-C10-F11 46°; C5-C14-N15-H34 145° | 2.8 |
| 3 | C4-C5-C6-C7 -175°; C4-C5-C10-F11 -176°; C5-C14-N15-H34 -178° | 3.3 |
| 4 | C4-C5-C6-C7 -38°; C4-C5-C10-F11 -50°; C5-C14-N15-H34 74° | 11.0 |
| 5 | C4-C5-C6-C7 163°; C4-C5-C10-F11 44°; C5-C14-N15-H34 70° | 11.5 |